Computed bonds broken and formed (isolated molecules, 298.15 K, bond dissociation enthalpies in kJ/mol, from a machine-learned potential, ±2 kJ/mol)

O=[N+]([O-])c1ncc(Cl)cn1 + C -> Cc1ncc(Cl)cn1 + O=[NH+][O-]: ΔH -25.9 kJ/mol
  broken: C-N in O=[N+]([O-])c1ncc(Cl)cn1 264.6, C-H in C 438.0
  formed: C-C in Cc1ncc(Cl)cn1 434.0, N-H in O=[NH+][O-] 294.5

OCc1cnc(C(F)(F)F)nc1 + N -> NCc1cnc(C(F)(F)F)nc1 + O: ΔH -18.1 kJ/mol
  broken: C-O in OCc1cnc(C(F)(F)F)nc1 338.6, N-H in N 448.6
  formed: C-N in NCc1cnc(C(F)(F)F)nc1 308.9, O-H in O 496.4

OCc1cnc(Cc2ccccc2)nc1 + [H][H] -> Cc1ncc(CO)cn1 + c1ccccc1: ΔH -32.0 kJ/mol
  broken: C-C in OCc1cnc(Cc2ccccc2)nc1 389.7, H-H in [H][H] 435.4
  formed: C-H in Cc1ncc(CO)cn1 386.1, C-H in c1ccccc1 471.0